Reaction thermochemistry (calculated, isolated molecules, 298.15 K, ±0.7 kcal/mol)

reaction: type; reaction enthalpy (kcal/mol); ΔG (kcal/mol)
- OCCC1CCC(C(F)(F)F)C1 -> O=CCC1CCC(C(F)(F)F)C1 + hydrogen, [H][H]: loss of hydrogen from the alcohol; 16.4; 7.7